Distorted molecules: calculated positions (Å) and forces (kJ/mol/Å, ±0.9); atoms in the order of the SMILES, hydrogens last

CC(=O)N[C@H]1CC[C@H](c2ccc(Cl)cc2)C1

Energy above the relaxed shape: 100.1 kJ/mol

Positions:
C1 2.612 3.856 1.184
C2 1.859 2.562 0.984
O3 0.718 2.411 1.393
N4 2.533 1.582 0.334
C5 1.978 0.259 0.087
C6 1.708 -0.541 1.377
C7 0.469 -1.370 1.059
C8 -0.391 -0.399 0.240
C9 -1.559 -1.027 -0.467
C10 -1.381 -2.068 -1.382
C11 -2.460 -2.653 -2.031
C12 -3.767 -2.065 -1.656
Cl13 -5.094 -2.914 -2.570
C14 -3.952 -1.156 -0.865
C15 -2.858 -0.585 -0.223
C16 0.637 0.265 -0.689
H17 3.571 3.880 0.671
H18 1.990 4.676 0.832
H19 2.774 3.996 2.251
H20 3.465 1.778 0.018
H21 2.730 -0.256 -0.510
H22 2.570 -1.138 1.674
H23 1.482 0.158 2.180
H24 0.732 -2.237 0.448
H25 -0.043 -1.734 1.949
H26 -0.762 0.370 0.919
H27 -0.385 -2.434 -1.595
H28 -2.315 -3.458 -2.736
H29 -4.955 -0.805 -0.671
H30 -3.017 0.224 0.478
H31 0.339 1.271 -0.973
H32 0.743 -0.324 -1.602

Forces:
C1 -2.5 -1.5 0.6
C2 0.1 4.1 1.9
O3 0.3 -0.5 -0.6
N4 2.2 -3.8 -2.9
C5 -1.9 1.2 -0.5
C6 3.5 -1.0 0.6
C7 -2.0 1.1 -1.6
C8 -1.8 0.8 1.1
C9 -67.5 67.3 52.7
C10 -29.2 -82.7 -77.8
C11 -82.0 186.5 157.0
C12 256.1 -1000.3 -864.8
Cl13 44.3 77.0 73.5
C14 -225.4 684.8 585.7
C15 137.5 46.3 56.6
C16 0.2 -0.9 1.8
H17 0.5 0.4 -0.3
H18 0.7 -0.8 0.0
H19 0.1 0.5 -0.8
H20 -1.6 0.1 1.1
H21 0.2 -0.1 0.6
H22 -1.4 0.9 -0.5
H23 -0.5 0.2 0.1
H24 1.3 -1.7 -0.1
H25 -0.4 -0.2 -0.1
H26 -0.1 -0.6 -0.4
H27 4.5 0.1 1.0
H28 -40.1 8.4 3.1
H29 1.6 15.0 14.2
H30 2.9 -0.7 0.4
H31 -0.5 -0.1 0.1
H32 0.8 0.1 -2.0

CC(C)C[C@H](O)CN[N+](=O)[O-]

Energy above the relaxed shape: 1058.3 kJ/mol

Positions:
C1 0.714 2.148 -0.940
C2 -0.015 1.125 -1.765
C3 -0.998 1.341 -2.882
C4 -0.592 0.063 -0.715
C5 0.158 -0.662 0.353
O6 1.275 -1.259 -0.630
C7 -0.527 -1.357 1.373
N8 0.359 -2.011 2.116
N9 0.467 -1.635 3.467
O10 0.455 -0.278 3.682
O11 0.796 -2.035 4.470
H12 0.011 2.848 -0.279
H13 1.080 2.913 -1.596
H14 1.478 1.914 -0.209
H15 0.975 0.574 -2.191
H16 -1.204 0.584 -3.223
H17 -0.128 2.218 -3.659
H18 -1.555 2.057 -2.276
H19 -1.466 0.623 -0.158
H20 -1.142 -0.737 -1.341
H21 0.480 0.063 0.920
H22 1.853 -1.697 0.283
H23 -1.315 -0.697 1.722
H24 -1.025 -2.092 0.762
H25 0.167 -3.145 2.518

Forces:
C1 -266.4 387.1 94.2
C2 501.6 -521.4 200.2
C3 819.4 1773.9 647.7
C4 -474.3 5.3 -106.1
C5 223.3 168.8 -714.1
O6 66.1 -189.1 756.6
C7 -509.9 -141.4 -398.3
N8 277.6 -839.9 754.7
N9 -0.4 1344.9 -135.6
O10 -166.7 -96.2 -409.0
O11 188.9 -938.2 452.2
H12 68.4 -148.5 -107.9
H13 78.0 34.8 -48.1
H14 14.2 -98.9 -41.8
H15 -223.7 64.8 48.6
H16 -449.6 -1290.3 -652.5
H17 -297.5 -263.6 159.8
H18 -178.9 -23.5 -139.8
H19 116.5 -72.8 -94.7
H20 61.9 93.2 77.8
H21 371.4 411.3 228.3
H22 -171.1 144.7 -423.8
H23 29.3 -7.8 97.8
H24 -96.4 -108.7 36.5
H25 18.3 311.3 -282.7

Cc1ccc(CC(=O)[C@H](O)[C@@H]2CO2)cc1

Energy above the relaxed shape: 953.6 kJ/mol

Positions:
C1 1.890 1.911 3.570
C2 0.980 1.543 2.455
C3 1.779 1.999 0.965
C4 0.965 1.581 -0.044
C5 -0.403 1.112 0.072
C6 -1.002 1.020 -1.374
C7 -0.283 0.032 -2.070
O8 -0.111 0.088 -3.358
C9 0.072 -1.618 -1.667
O10 0.658 -2.466 -2.732
C11 -1.137 -2.010 -1.053
C12 -1.662 -3.464 -1.391
O13 -2.347 -2.295 -1.614
C14 -0.889 0.875 1.171
C15 -0.309 1.053 2.357
H16 1.056 1.506 4.647
H17 2.603 1.309 3.738
H18 2.098 2.829 3.652
H19 2.810 2.336 1.146
H20 1.443 1.659 -1.038
H21 -1.194 1.743 -2.093
H22 -1.934 0.424 -1.345
H23 0.899 -1.432 -1.185
H24 0.826 -1.788 -3.596
H25 -1.521 -1.742 -0.193
H26 -2.203 -3.907 -0.651
H27 -1.256 -3.946 -2.109
H28 -1.934 0.413 1.370
H29 -0.734 0.894 3.289

Forces:
C1 -1026.3 -477.7 230.2
C2 261.4 215.7 -447.5
C3 -360.5 -264.2 483.3
C4 199.8 107.7 -96.8
C5 456.5 321.7 -1007.8
C6 -129.0 -256.5 361.0
C7 263.4 -499.5 -839.7
O8 -30.4 91.7 395.8
C9 -97.0 294.8 -447.1
O10 -108.7 371.2 -240.6
C11 -9.8 -586.7 -63.0
C12 -97.8 461.6 505.3
O13 -254.3 177.9 -511.5
C14 -839.4 -362.4 581.6
C15 534.3 177.0 290.4
H16 241.4 155.6 -242.0
H17 528.7 -417.9 66.0
H18 139.3 678.3 58.2
H19 -64.3 -15.8 -91.4
H20 -78.1 -2.5 14.1
H21 4.7 234.3 -36.4
H22 -37.3 49.9 48.8
H23 343.7 33.8 415.4
H24 -102.5 -217.4 334.9
H25 57.4 186.6 503.3
H26 -50.9 -203.6 197.2
H27 248.3 -281.4 -474.9
H28 131.3 91.7 -120.2
H29 -123.7 -63.7 133.5

CC(C)(C)[C@H](O)/C=C/C(=O)[SiH3]

Energy above the relaxed shape: 381.4 kJ/mol

Positions:
C1 -0.291 -2.016 -0.747
C2 -1.270 -0.991 -0.005
C3 -2.754 -1.324 -0.398
C4 -1.114 -0.921 1.627
C5 -0.892 0.407 -0.475
O6 -1.013 0.420 -1.933
C7 0.271 0.955 -0.236
C8 0.817 1.875 0.527
C9 2.154 2.248 0.829
O10 2.447 3.180 1.591
Si11 3.656 1.202 0.013
H12 -0.433 -1.868 -1.740
H13 0.607 -1.860 -0.151
H14 -0.710 -3.088 -0.240
H15 -3.411 -0.580 -0.047
H16 -2.989 -2.240 0.068
H17 -2.838 -1.368 -1.595
H18 -1.817 -0.158 1.921
H19 -0.024 -0.906 1.674
H20 -1.531 -1.946 1.833
H21 -1.571 1.158 -0.032
H22 -0.908 1.284 -2.352
H23 1.246 0.363 -0.697
H24 0.099 2.585 1.163
H25 3.554 1.328 -1.483
H26 4.995 1.826 0.685
H27 3.638 -0.115 0.404

Forces:
C1 -265.0 -190.1 734.2
C2 -22.5 4.3 8.6
C3 219.9 65.0 -284.0
C4 -72.0 -288.8 -397.2
C5 -731.3 -32.8 -239.5
O6 -61.7 -50.3 -33.3
C7 1198.9 -90.6 20.0
C8 -442.4 360.3 300.8
C9 305.1 -7.4 -14.8
O10 -69.2 -98.2 -77.6
Si11 99.3 338.7 38.3
H12 43.8 -6.5 -274.8
H13 77.7 -15.2 -128.2
H14 112.0 236.6 -201.8
H15 -84.7 96.4 37.0
H16 -40.7 -115.4 16.8
H17 6.3 -9.6 268.8
H18 59.6 39.0 70.4
H19 -34.3 58.4 126.8
H20 61.3 98.4 70.9
H21 -88.4 -48.7 -21.3
H22 4.6 -6.9 68.3
H23 -232.1 86.3 40.9
H24 111.9 -137.3 -124.7
H25 21.7 -5.2 49.4
H26 -157.1 -60.7 -103.7
H27 -20.8 -219.8 49.7

N[C@H]1O[C@H]1C(F)F

Energy above the relaxed shape: 70.8 kJ/mol

Positions:
N1 1.395 0.934 -0.574
C2 0.867 -0.425 -0.661
O3 0.674 -1.219 0.573
C4 -0.506 -0.709 -0.088
C5 -1.357 0.212 0.691
F6 -2.329 0.585 -0.212
F7 -0.766 1.258 1.103
H8 1.109 1.438 0.190
H9 2.468 0.834 -0.631
H10 1.174 -0.983 -1.436
H11 -1.042 -1.580 -0.545
H12 -1.841 -0.374 1.481

Forces:
N1 303.4 -353.7 -298.3
C2 -275.4 323.8 436.1
O3 25.7 76.7 -52.2
C4 214.2 -222.4 -122.3
C5 -194.9 -292.5 -182.4
F6 -30.5 28.3 34.0
F7 134.5 264.4 145.6
H8 -60.5 102.0 202.6
H9 -231.1 61.0 36.3
H10 114.5 -159.4 -252.0
H11 1.1 116.7 30.6
H12 -1.2 55.2 21.9

C=C=CCN(C)C

Energy above the relaxed shape: 28.4 kJ/mol

Positions:
C1 -3.415 -0.540 -0.383
C2 -2.268 0.056 -0.584
C3 -1.115 0.639 -0.786
C4 0.155 -0.097 -0.706
N5 1.162 0.512 0.101
C6 2.474 -0.067 -0.115
C7 0.761 0.331 1.485
H8 -3.984 -0.945 -1.208
H9 -3.825 -0.635 0.612
H10 -1.080 1.708 -0.960
H11 0.029 -1.157 -0.578
H12 0.618 -0.034 -1.813
H13 2.492 -1.150 0.088
H14 3.197 0.413 0.544
H15 2.785 0.096 -1.146
H16 1.476 0.831 2.136
H17 0.720 -0.733 1.767
H18 -0.222 0.766 1.648

Forces:
C1 4.3 1.7 -6.5
C2 -21.5 5.7 2.2
C3 -70.2 19.2 60.3
C4 199.8 42.2 -435.0
N5 -13.4 12.9 99.6
C6 -7.2 -8.2 -10.0
C7 27.8 17.8 40.7
H8 1.5 -7.7 -0.1
H9 -3.2 5.7 0.8
H10 7.3 -2.5 -4.4
H11 -26.3 -71.4 58.1
H12 -90.3 -19.5 190.1
H13 -0.2 1.5 -0.5
H14 -5.5 0.9 -0.4
H15 -2.7 -0.1 -0.3
H16 -1.5 0.0 7.9
H17 0.2 1.2 -1.4
H18 1.4 0.5 -1.0

C=CCCC(OC)(OC)C(N)=O

Energy above the relaxed shape: 238.2 kJ/mol

Positions:
C1 2.048 -0.548 -3.504
C2 1.387 0.193 -2.831
C3 1.339 0.260 -1.327
C4 -0.101 0.161 -0.739
C5 -0.393 0.198 0.622
O6 0.314 -0.960 1.144
C7 0.322 -1.146 2.560
O8 -1.681 0.089 1.042
C9 -2.454 -0.939 0.521
C10 0.201 1.471 1.330
N11 -0.733 2.330 1.514
O12 1.394 1.488 1.575
H13 2.627 -1.470 -3.023
H14 2.006 -0.537 -4.637
H15 0.869 1.057 -3.321
H16 1.701 1.222 -0.888
H17 1.888 -0.513 -0.881
H18 -0.545 -0.818 -1.265
H19 -0.753 0.955 -1.228
H20 0.782 -2.102 2.716
H21 -0.716 -1.227 2.983
H22 0.946 -0.415 2.985
H23 -3.370 -1.113 1.157
H24 -1.914 -1.972 0.666
H25 -2.741 -0.942 -0.564
H26 -0.421 3.268 1.835
H27 -1.665 2.100 1.432

Forces:
C1 627.3 -900.4 -624.5
C2 -583.9 822.4 596.5
C3 -126.7 164.6 113.7
C4 -174.5 -103.7 -735.0
C5 266.4 -184.6 510.3
O6 -7.1 5.8 -10.3
C7 -142.9 -72.4 -93.1
O8 -203.6 99.1 -34.6
C9 -50.4 -392.1 18.9
C10 141.3 -388.6 -131.2
N11 121.0 499.6 149.4
O12 -32.5 100.1 6.6
H13 -105.7 201.4 -109.1
H14 33.7 2.1 150.3
H15 15.1 -81.7 35.0
H16 30.3 -60.3 -80.2
H17 97.0 -106.7 48.5
H18 72.7 167.0 144.7
H19 75.8 -52.2 34.4
H20 25.0 -50.6 -0.3
H21 88.6 48.2 -26.7
H22 37.4 105.5 91.6
H23 82.9 86.2 -67.7
H24 -55.8 177.1 -33.6
H25 31.6 72.1 92.9
H26 -75.3 -109.3 -18.7
H27 -187.6 -48.5 -27.8